Conformers of O=[N+]([O-])c1ccc(/C=C\COO)cc1, computed (gas phase, atoms numbered as in the SMILES, hydrogens last, ±0.004 eV)

conformer	shape	ΔE (eV)
1	O1-N2-C4-C5 1°; C6-C7-C8-C9 -145°; C8-C9-C10-O11 -93°; C9-C10-O11-O12 179°; C10-O11-O12-H21 120°	0.000
2	O1-N2-C4-C5 -179°; C6-C7-C8-C9 -138°; C8-C9-C10-O11 -121°; C9-C10-O11-O12 71°; C10-O11-O12-H21 -107°	0.011
3	O1-N2-C4-C5 0°; C6-C7-C8-C9 37°; C8-C9-C10-O11 -89°; C9-C10-O11-O12 -66°; C10-O11-O12-H21 107°	0.021
4	O1-N2-C4-C5 -179°; C6-C7-C8-C9 -134°; C8-C9-C10-O11 -126°; C9-C10-O11-O12 69°; C10-O11-O12-H21 129°	0.035
5	O1-N2-C4-C5 178°; C6-C7-C8-C9 -49°; C8-C9-C10-O11 -11°; C9-C10-O11-O12 -70°; C10-O11-O12-H21 105°	0.078